## Computed bonds broken and formed (gas phase, 298.15 K, bond dissociation enthalpies in kcal/mol, from a machine-learned potential, ±0.5 kcal/mol)

CC(=O)c1cc(CN)no1 + hydrogen chloride (Cl) → CC(=O)c1cc(Cl)no1 + methylamine (CN): ΔH 14.4 kcal/mol
  broken: C-C in CC(=O)c1cc(CN)no1 102.1, Cl-H in hydrogen chloride (Cl) 103.0
  formed: C-Cl in CC(=O)c1cc(Cl)no1 98.0, C-H in methylamine (CN) 92.7